Bond strengths of CCCC(C)(C)C(=O)OC (computed, isolated molecules, 298.15 K, machine-learned potential, ±0.02 eV):

| bond | radicals formed | bond dissociation enthalpy (eV) |
| --- | --- | --- |
| C-H | [CH2]C(C)(CCC)C(=O)OC + [H] (hydrogen atom) | 4.437 |
| C-H | [CH2]CCC(C)(C)C(=O)OC + [H] (hydrogen atom) | 4.399 |
| C-H | CC[CH]C(C)(C)C(=O)OC + [H] (hydrogen atom) | 4.340 |
| C-O | CCCC(C)(C)[C]=O + C[O] (methoxy radical) | 4.310 |
| C-H | [CH2]OC(=O)C(C)(C)CCC + [H] (hydrogen atom) | 4.299 |
| C-H | C[CH]CC(C)(C)C(=O)OC + [H] (hydrogen atom) | 4.260 |
| C-C | CCC[C](C)C + CO[C]=O | 3.933 |
| C-C | [CH3] (methyl radical) + [CH2]CC(C)(C)C(=O)OC | 3.880 |
| C-C | [CH2]C (ethyl radical) + [CH2]C(C)(C)C(=O)OC | 3.870 |
| C-O | CCCC(C)(C)C([O])=O + [CH3] (methyl radical) | 3.760 |
| C-C | CCC[C](C)C(=O)OC + [CH3] (methyl radical) | 3.477 |
| C-C | [CH2]CC + COC(=O)[C](C)C | 3.441 |